**Enthalpies of isomers, calculated (gas phase, 298.15 K)**

C5H8BrFO (±0.8 kJ/mol):

isomer	enthalpy above the lowest of these (kJ/mol)
F[C@@H](Br)CC[C@H]1CO1	0.7
F[C@@H](Br)CC[C@@H]1CO1	0.0

C12H16N2O (±3 kJ/mol):

isomer	enthalpy above the lowest of these (kJ/mol)
COc1ccc([C@@H](C#N)CN(C)C)cc1	190.7
NCc1cccc(NC(=O)CC2CC2)c1	117.9
NCCC(=O)Nc1cccc(C2CC2)c1	106.7
CC(=O)NC/C=C\c1cccc(CN)c1	75.5
C=CCc1cccc(NC(C)=O)c1CN	74.3
NCN1CC[C@@H](c2ccccc2)CC1=O	26.9
O=C(Nc1ccccc1)[C@@H]1CCCCN1	24.8
NC(=O)[C@@H]1CCC[C@H](c2ccccc2)N1	0.0

C12H12N2S (±1 kJ/mol):

isomer	enthalpy above the lowest of these (kJ/mol)
C=C[C@@H](S/C=C/N)c1ccc(C#N)cc1	9.7
C=C[C@@H](S/C=C\N)c1ccc(C#N)cc1	0.0

C9H18N2 (±0.9 kJ/mol):

isomer	enthalpy above the lowest of these (kJ/mol)
CN(C)/N=C\C=C/C(C)(C)C	34.8
CN(C)/N=C/C=C\C(C)(C)C	16.9
CN(C)/N=C\C=C\C(C)(C)C	15.6
CN(C)/N=C/C=C/C(C)(C)C	0.0